Isomers, calculated (isolated molecules, 298.15 K)

**C7H8ClNO (±0.2 kcal/mol)**

| isomer | enthalpy above the lowest of these (kcal/mol) |
| --- | --- |
| C#CC[C@H]1NC(=O)[C@H]1CCl | 1.1 |
| C#CC[C@H]1NC(=O)[C@@H]1CCl | 0.0 |

**C8H17NO2S (±0.2 kcal/mol)**

| isomer | enthalpy above the lowest of these (kcal/mol) |
| --- | --- |
| CC[C@H]1CCNC[C@@H]1S(C)(=O)=O | 0.0 |
| CC[C@H]1CCNC[C@H]1S(C)(=O)=O | 0.7 |

**C3H5Cl2N (±0.16 kcal/mol)**

| isomer | enthalpy above the lowest of these (kcal/mol) |
| --- | --- |
| ClC/C=N/CCl | 0.0 |
| ClC/C=N\CCl | 2.8 |

**C19H26N2O3 (±0.3 kcal/mol)**

| isomer | enthalpy above the lowest of these (kcal/mol) |
| --- | --- |
| CO[C@H]1C[C@H]2NC[C@]3(C#N)[C@@H](C#C[C@H]4CCCOCC4)C[C@@]23CO1 | 63.4 |
| CO[C@H]1C[C@H]2NC[C@]3(C#N)[C@@H](C#C[C@@H]4CCCOCC4)C[C@]23CO1 | 0.0 |
| CO[C@H]1C[C@H]2NC[C@]3(C#N)[C@@H](C#C[C@@H]4CCCOCC4)C[C@@]23CO1 | 64.1 |
| CO[C@H]1C[C@H]2NC[C@@]3(C#N)[C@H](C#C[C@@H]4CCCOCC4)C[C@]23CO1 | 30.5 |

**C15H18N4O4 (±0.3 kcal/mol)**

| isomer | enthalpy above the lowest of these (kcal/mol) |
| --- | --- |
| O=C(Nc1ncc(O[C@H]2CCCC[C@H]2CO)cn1)c1ncco1 | 3.3 |
| O=C(Nc1ncc(O[C@H]2CCCC[C@@H]2CO)cn1)c1ncco1 | 0.0 |

**C13H18N2O3S2 (±0.3 kcal/mol)**

| isomer | enthalpy above the lowest of these (kcal/mol) |
| --- | --- |
| CC(C)(C)c1cccc2c1C[C@](/C=N\O)(S(N)(=O)=O)S2 | 1.4 |
| CC(C)(C)c1cccc2c1C[C@](/C=N/O)(S(N)(=O)=O)S2 | 0.0 |